## Enthalpies of isomers (calculated, gas phase, 298.15 K)

### C8H10O (±0.8 kJ/mol)

| isomer | ΔH relative to the lowest isomer listed (kJ/mol) |
| --- | --- |
| C#CC/C=C/C=C/OC | 0.0 |
| C#CC/C=C\C=C/OC | 12.7 |
| C#CC/C=C\C=C\OC | 6.5 |
| C#CC/C=C/C=C\OC | 6.5 |

### C10H13NO3 (±3 kJ/mol)

| isomer | ΔH relative to the lowest isomer listed (kJ/mol) |
| --- | --- |
| CN(C)c1cccc(C(=O)OCO)c1 | 0.0 |
| COC(=O)CNc1cccc(OC)c1 | 34.8 |